## Calculated effects of one substituent (gas phase, 298.15 K, ±0.5 kcal/mol)

### Hydrolysis of the C(=O)-N bond with O

substituent: molecule; product; reaction enthalpy (kcal/mol)
- chloro: CC(=O)Oc1cccc(C(=O)NCCl)c1; CC(=O)Oc1cccc(C(=O)O)c1 + NCCl; 1.3
- methoxy: COCNC(=O)c1cccc(OC(C)=O)c1; CC(=O)Oc1cccc(C(=O)O)c1 + COCN; 3.6
- methylsulfonyl: CC(=O)Oc1cccc(C(=O)NCS(C)(=O)=O)c1; CC(=O)Oc1cccc(C(=O)O)c1 + CS(=O)(=O)CN; 5.1
- mercapto: CC(=O)Oc1cccc(C(=O)NCS)c1; CC(=O)Oc1cccc(C(=O)O)c1 + NCS; 5.4
- methylthio: CSCNC(=O)c1cccc(OC(C)=O)c1; CC(=O)Oc1cccc(C(=O)O)c1 + CSCN; 5.6
- formyl: CC(=O)Oc1cccc(C(=O)NCC=O)c1; CC(=O)Oc1cccc(C(=O)O)c1 + NCC=O; 5.9
- H: CNC(=O)c1cccc(OC(C)=O)c1; CC(=O)Oc1cccc(C(=O)O)c1 + CN; 5.9
- dimethylamino: CC(=O)Oc1cccc(C(=O)NCN(C)C)c1; CC(=O)Oc1cccc(C(=O)O)c1 + CN(C)CN; 6.1
- acetyl: CC(=O)CNC(=O)c1cccc(OC(C)=O)c1; CC(=O)CN + CC(=O)Oc1cccc(C(=O)O)c1; 6.6
- ethyl: CCCNC(=O)c1cccc(OC(C)=O)c1; CC(=O)Oc1cccc(C(=O)O)c1 + CCCN; 6.7
- aminomethyl: CC(=O)Oc1cccc(C(=O)NCCN)c1; CC(=O)Oc1cccc(C(=O)O)c1 + NCCN; 7.2
- tert-butyl: CC(=O)Oc1cccc(C(=O)NCC(C)(C)C)c1; CC(=O)Oc1cccc(C(=O)O)c1 + CC(C)(C)CN; 7.4

### Proton affinity

substituent: molecule; product; proton affinity (kcal/mol)
- fluoro: COC(CF)(CC(=O)O)OC; COC(CF)(CC(=O)O)[OH+]C; 206.4
- 4-pyridyl: COC(CC(=O)O)(Cc1ccncc1)OC; COC(CC(=O)O)(Cc1ccncc1)[OH+]C; 207.3
- H: COC(C)(CC(=O)O)OC; COC(C)(CC(=O)O)[OH+]C; 210.2
- methyl: CCC(CC(=O)O)(OC)OC; CCC(CC(=O)O)(OC)[OH+]C; 210.7
- methoxymethyl: COCCC(CC(=O)O)(OC)OC; COCCC(CC(=O)O)(OC)[OH+]C; 214.2
- carboxymethyl: COC(CCC(=O)O)(CC(=O)O)OC; COC(CCC(=O)O)(CC(=O)O)[OH+]C; 214.6

substituent: molecule; product; proton affinity (kcal/mol)
- trifluoromethyl: O=C(CCl)OCC(F)(F)F; [OH+]=C(CCl)OCC(F)(F)F; 186.4
- mercapto: O=C(CCl)OCS; [OH+]=C(CCl)OCS; 192.9
- ethynyl: C#CCOC(=O)CCl; C#CCOC(=[OH+])CCl; 194.3
- methoxycarbonyl: COC(=O)COC(=O)CCl; COC(=O)COC(=[OH+])CCl; 196.7
- methyl: CCOC(=O)CCl; CCOC(=[OH+])CCl; 197.5
- acetyl: CC(=O)COC(=O)CCl; CC(=O)COC(=[OH+])CCl; 197.7
- vinyl: C=CCOC(=O)CCl; C=CCOC(=[OH+])CCl; 197.9
- isopropyl: CC(C)COC(=O)CCl; CC(C)COC(=[OH+])CCl; 199.0
- amino: NCOC(=O)CCl; NCOC(=[OH+])CCl; 199.3
- phenyl: O=C(CCl)OCc1ccccc1; [OH+]=C(CCl)OCc1ccccc1; 200.0
- hydroxymethyl: O=C(CCl)OCCO; OCCOC(=[OH+])CCl; 202.0
- benzyl: O=C(CCl)OCCc1ccccc1; [OH+]=C(CCl)OCCc1ccccc1; 202.7